## Calculated deprotonation enthalpies (gas phase, 298.15 K, ±0.5 kcal/mol)

### C=CCC(C=O)C=COC(F)(F)F

ion formed: atom | deprotonation enthalpy (kcal/mol)
C=CC[C-](C=O)C=COC(F)(F)F: C | 340.0

### COC1CCC(=O)C(CO)C1

COC1C[CH-]C(=O)C(CO)C1: C | 354.3
COC1CCC(=O)[C-](CO)C1: C | 355.7
COC1CCC(=O)C(C[O-])C1: O | 371.4